**Enthalpies of homolysis, computed (isolated molecules, 298.15 K, from a machine-learned potential, ±0.02 eV)**

**CSC(C)CNC(C)=O**

bond: radicals formed, enthalpy of homolysis (eV)
C-S: [CH3] (methyl radical) + CC(=O)NCC(C)[S], 3.192
C-S: C[S] + C[CH]CNC(C)=O, 3.192
C-C: CS[CH]CNC(C)=O + [CH3] (methyl radical), 3.648
C-C: C[CH]SC + [CH2]NC(C)=O, 3.360
C-N: [CH2]C(C)SC + CC([NH])=O, 4.167
C-N: CSC(C)C[NH] + C[C]=O (acetyl radical), 4.231
C-C: CSC(C)CN[C]=O + [CH3] (methyl radical), 3.838
C-H: [CH2]SC(C)CNC(C)=O + [H] (hydrogen atom), 4.052
C-H: CS[C](C)CNC(C)=O + [H] (hydrogen atom), 4.044
C-H: [CH2]C(CNC(C)=O)SC + [H] (hydrogen atom), 4.391
C-H: CSC(C)[CH]NC(C)=O + [H] (hydrogen atom), 3.976
N-H: CSC(C)C[N]C(C)=O + [H] (hydrogen atom), 4.693
C-H: [CH2]C(=O)NCC(C)SC + [H] (hydrogen atom), 4.284

**CSC(C)COC(C)=O**

C-S: [CH3] (methyl radical) + CC(=O)OCC(C)[S], 3.229
C-S: C[S] + C[CH]COC(C)=O, 3.160
C-C: CS[CH]COC(C)=O + [CH3] (methyl radical), 3.588
C-C: C[CH]SC + [CH2]OC(C)=O, 3.592
C-O: [CH2]C(C)SC + CC([O])=O, 3.845
C-O: CSC(C)C[O] + C[C]=O (acetyl radical), 4.345
C-C: CSC(C)CO[C]=O + [CH3] (methyl radical), 4.091
C-H: [CH2]SC(C)COC(C)=O + [H] (hydrogen atom), 4.056
C-H: CS[C](C)COC(C)=O + [H] (hydrogen atom), 3.984
C-H: [CH2]C(COC(C)=O)SC + [H] (hydrogen atom), 4.403
C-H: CSC(C)[CH]OC(C)=O + [H] (hydrogen atom), 4.238
C-H: [CH2]C(=O)OCC(C)SC + [H] (hydrogen atom), 4.290

**CSC(C)Cc1ccccc1**

C-S: [CH3] (methyl radical) + CC([S])Cc1ccccc1, 3.218
C-S: C[S] + C[CH]Cc1ccccc1, 3.149
C-C: CS[CH]Cc1ccccc1 + [CH3] (methyl radical), 3.608
C-C: C[CH]SC + [CH2]c1ccccc1 (benzyl radical), 3.065
C-C: [CH2]C(C)SC + [c]1ccccc1 (phenyl radical), 4.431
C-H: [CH2]SC(C)Cc1ccccc1 + [H] (hydrogen atom), 4.047
C-H: CS[C](C)Cc1ccccc1 + [H] (hydrogen atom), 4.015
C-H: [CH2]C(Cc1ccccc1)SC + [H] (hydrogen atom), 4.382
C-H: CSC(C)[CH]c1ccccc1 + [H] (hydrogen atom), 3.775
C-H: CSC(C)Cc1[c]cccc1 + [H] (hydrogen atom), 4.872
C-H: CSC(C)Cc1c[c]ccc1 + [H] (hydrogen atom), 4.878
C-H: CSC(C)Cc1cc[c]cc1 + [H] (hydrogen atom), 4.894